Distorted molecules: calculated positions (Å), relaxed positions (Å), forces (eV/Å, ±0.009) and work on the way back, half of force times distance (eV); atoms in the order of the SMILES, hydrogens last

O=C1N[C@H](F)[C@H]1Cc1ccccc1

{"atoms": ["O", "C", "N", "C", "F", "C", "C", "C", "C", "C", "C", "C", "C", "H", "H", "H", "H", "H", "H", "H", "H", "H", "H"],
 "positions": [[-0.956, -2.694, -1.261], [-1.116, -1.5, -1.443], [-2.17, -0.61, -1.308], [-1.423, 0.555, -1.723], [-1.877, 1.134, -2.771], [-0.27, -0.413, -2.009], [1.088, -0.194, -1.278], [0.923, 0.096, 0.221], [1.0, 1.364, 0.702], [0.801, 1.64, 2.083], [0.531, 0.534, 2.917], [0.484, -0.706, 2.459], [0.66, -0.993, 1.083], [-3.009, -0.715, -0.844], [-1.253, 1.273, -0.959], [-0.026, -0.477, -3.074], [1.684, -1.077, -1.393], [1.658, 0.662, -1.711], [1.165, 2.191, 0.016], [0.852, 2.689, 2.438], [0.354, 0.752, 3.984], [0.24, -1.541, 3.14], [0.644, -1.97, 0.745]],
 "relaxed_positions": [[-0.99, -2.681, -1.247], [-1.112, -1.513, -1.487], [-2.15, -0.626, -1.317], [-1.396, 0.533, -1.7], [-1.914, 1.171, -2.804], [-0.198, -0.39, -2.007], [1.115, -0.191, -1.258], [0.932, 0.07, 0.214], [0.989, 1.373, 0.712], [0.783, 1.631, 2.063], [0.514, 0.583, 2.936], [0.461, -0.72, 2.452], [0.669, -0.975, 1.101], [-3.039, -0.721, -0.854], [-1.268, 1.284, -0.923], [-0.038, -0.46, -3.082], [1.714, -1.092, -1.405], [1.66, 0.637, -1.711], [1.205, 2.191, 0.036], [0.835, 2.646, 2.432], [0.353, 0.779, 3.987], [0.258, -1.54, 3.126], [0.622, -1.99, 0.729]],
 "forces": [[-0.443, 1.415, 0.218], [-0.541, -1.297, -0.635], [1.513, -0.623, -0.455], [1.436, -2.53, 2.129], [-1.687, 1.906, -3.176], [2.805, 0.969, 0.006], [-0.446, 1.304, 0.625], [-0.169, -2.567, -1.122], [-0.287, 1.908, 1.674], [0.119, -0.379, -1.082], [0.143, 4.238, 1.926], [-0.482, -3.885, -1.585], [0.356, 2.872, 1.449], [-2.008, -0.116, 1.1], [0.093, 0.615, 0.789], [-0.46, -0.194, 0.081], [0.302, -0.534, -0.19], [-0.534, -0.623, 0.005], [0.11, -0.078, 0.065], [-0.082, -0.986, -0.093], [0.128, -0.274, -0.591], [0.268, 0.532, -0.409], [-0.132, -1.673, -0.728]],
 "work": [[0.018], [0.021], [0.022], [0.072], [0.119], [0.112], [0.002], [0.037], [0.019], [0.011], [0.121], [0.038], [0.04], [0.025], [0.017], [0.001], [0.01], [0.007], [0.003], [0.022], [-0.005], [0.006], [0.024]]}

Sum of the work: 0.742 eV. Energy above the relaxed shape: 0.708 eV

CP(C)CC(=O)CCCl

{"atoms": ["C", "P", "C", "C", "C", "O", "C", "C", "Cl", "H", "H", "H", "H", "H", "H", "H", "H", "H", "H", "H", "H"],
 "positions": [[-0.706, -1.903, 1.351], [0.413, -0.454, 1.423], [1.943, -1.278, 2.012], [0.856, -0.341, -0.383], [-0.299, 0.25, -1.14], [-1.153, -0.447, -1.648], [-0.372, 1.759, -1.192], [-1.663, 2.239, -1.812], [-1.709, 4.025, -1.837], [-1.003, -2.17, 2.365], [-0.228, -2.762, 0.879], [-1.602, -1.646, 0.788], [2.181, -2.163, 1.422], [2.78, -0.583, 1.969], [1.806, -1.575, 3.051], [1.733, 0.304, -0.452], [1.056, -1.213, -0.73], [0.486, 2.126, -1.759], [-0.257, 2.149, -0.178], [-2.524, 1.903, -1.245], [-1.765, 1.9, -2.836]],
 "relaxed_positions": [[-0.706, -1.903, 1.351], [0.413, -0.454, 1.423], [1.943, -1.278, 2.012], [0.856, -0.341, -0.383], [-0.299, 0.25, -1.14], [-1.153, -0.447, -1.648], [-0.372, 1.759, -1.192], [-1.663, 2.239, -1.812], [-1.709, 4.025, -1.837], [-1.003, -2.17, 2.365], [-0.228, -2.762, 0.879], [-1.602, -1.646, 0.788], [2.181, -2.163, 1.422], [2.78, -0.583, 1.969], [1.806, -1.575, 3.051], [1.733, 0.304, -0.452], [1.084, -1.332, -0.777], [0.486, 2.126, -1.759], [-0.257, 2.149, -0.178], [-2.524, 1.903, -1.245], [-1.765, 1.9, -2.836]],
 "forces": [[0.004, -0.001, 0.011], [-0.032, 0.067, 0.065], [0.007, -0.02, -0.006], [-1.253, 5.573, 2.147], [-0.013, 0.144, 0.053], [0.018, -0.046, -0.004], [-0.016, 0.017, -0.022], [0.008, -0.011, 0.002], [0.003, 0.009, -0.005], [0.008, -0.001, -0.019], [-0.009, -0.01, -0.005], [0.0, -0.002, -0.004], [0.009, -0.008, -0.005], [0.001, 0.013, 0.0], [-0.004, 0.002, -0.001], [-0.037, 0.067, 0.028], [1.312, -5.787, -2.245], [0.004, 0.001, -0.002], [0.003, -0.009, 0.012], [-0.008, 0.003, 0.004], [-0.004, -0.001, -0.001]],
 "work": [[0.0], [0.0], [0.0], [0.0], [0.0], [0.0], [0.0], [0.0], [0.0], [0.0], [0.0], [0.0], [0.0], [0.0], [0.0], [0.0], [0.415], [0.0], [0.0], [0.0], [0.0]]}

Sum of the work: 0.415 eV. Energy above the relaxed shape: 0.364 eV

C=C[C@H](O/C=C/CC(=O)O)[N+](=O)[O-]

{"atoms": ["C", "C", "C", "O", "C", "C", "C", "C", "O", "O", "N", "O", "O", "H", "H", "H", "H", "H", "H", "H", "H", "H"],
 "positions": [[1.549, -3.26, -1.471], [2.054, -2.011, -1.391], [1.108, -0.898, -0.858], [-0.2, -1.366, -0.794], [-0.992, -0.389, -0.07], [-0.752, 0.802, 0.285], [-1.736, 1.609, 1.138], [-1.265, 2.046, 2.429], [-0.214, 1.923, 2.879], [-2.305, 2.768, 3.099], [1.268, 0.216, -1.94], [0.353, 0.349, -2.708], [2.257, 0.91, -1.786], [2.193, -4.026, -1.898], [0.478, -3.484, -1.377], [2.975, -1.812, -1.516], [1.531, -0.386, -0.004], [-1.993, -0.917, 0.025], [0.258, 1.224, 0.214], [-1.977, 2.491, 0.501], [-2.635, 1.069, 1.166], [-1.975, 2.981, 3.977]],
 "relaxed_positions": [[1.548, -3.245, -1.546], [1.998, -2.009, -1.356], [1.136, -0.889, -0.87], [-0.165, -1.292, -0.708], [-1.005, -0.429, -0.055], [-0.728, 0.8, 0.373], [-1.76, 1.616, 1.079], [-1.297, 2.072, 2.44], [-0.203, 1.9, 2.906], [-2.276, 2.731, 3.091], [1.224, 0.225, -1.931], [0.342, 0.307, -2.758], [2.223, 0.925, -1.86], [2.213, -4.02, -1.894], [0.516, -3.502, -1.355], [3.028, -1.738, -1.542], [1.544, -0.415, 0.023], [-1.975, -0.885, 0.07], [0.243, 1.255, 0.238], [-2.008, 2.518, 0.514], [-2.694, 1.068, 1.202], [-1.903, 3.007, 3.937]],
 "forces": [[0.347, 0.57, -1.143], [-8.343, -1.969, 2.35], [1.474, -1.477, -2.222], [0.716, 3.007, 1.606], [-2.815, -6.462, -2.274], [1.878, 3.822, 2.557], [0.474, 0.132, -3.901], [-4.394, 2.117, 0.711], [3.974, -0.623, 1.769], [1.023, -1.104, -0.975], [-0.841, -0.285, 1.696], [0.02, 0.357, -0.955], [0.213, 0.128, -0.573], [-0.18, -0.043, 0.356], [0.707, 0.179, 0.253], [6.46, 1.594, -0.999], [-0.355, -0.213, 0.514], [1.271, 1.048, 0.163], [-0.5, 0.038, -0.207], [0.039, -0.199, 0.781], [-1.351, -0.644, 0.512], [0.184, 0.026, -0.019]],
 "work": [[0.047], [0.273], [0.027], [0.193], [0.13], [0.131], [0.11], [0.102], [0.053], [0.039], [0.025], [0.016], [0.019], [-0.001], [0.015], [0.243], [0.008], [0.032], [0.002], [0.002], [0.049], [0.007]]}

Sum of the work: 1.521 eV. Energy above the relaxed shape: 1.473 eV